Bonds broken and formed, calculated (isolated molecules, 298.15 K, bond dissociation enthalpies in kJ/mol, ±2 kJ/mol)

CCc1ccnc(O)c1 + chlorine, ClCl -> CCc1cc(O)ncc1Cl + hydrogen chloride, Cl: ΔH -119 kJ/mol
  broken: C-H in CCc1ccnc(O)c1 480, Cl-Cl in chlorine, ClCl 242
  formed: C-Cl in CCc1cc(O)ncc1Cl 410, H-Cl in hydrogen chloride, Cl 431